## Bonds broken and formed, computed (isolated molecules, 298.15 K, bond dissociation enthalpies in kcal/mol, ±0.5 kcal/mol)

C=CCC(C)CC1CC1 + S → C=CCC(C)S + CC1CC1: ΔH 3.0 kcal/mol
  broken: C-C in C=CCC(C)CC1CC1 85.4, S-H in S 90.9
  formed: C-S in C=CCC(C)S 74.8, C-H in CC1CC1 98.5

NCC=C(O)CN + N → NCC=C(N)O + CN: ΔH 4.7 kcal/mol
  broken: C-C in NCC=C(O)CN 95.8, N-H in N 107.2
  formed: C-N in NCC=C(N)O 105.6, C-H in CN 92.7

CC(=O)NC(C(=O)O)C1CCC1 + CCl → CC1CCC1 + CC(=O)NC(Cl)C(=O)O: ΔH 3.2 kcal/mol
  broken: C-C in CC(=O)NC(C(=O)O)C1CCC1 75.3, C-Cl in CCl 83.6
  formed: C-C in CC1CCC1 90.5, C-Cl in CC(=O)NC(Cl)C(=O)O 65.2

N#CCC1C=CCCC1[N+](=O)[O-] + [H][H] → C#N + CC1C=CCCC1[N+](=O)[O-]: ΔH -4.1 kcal/mol
  broken: C-C in N#CCC1C=CCCC1[N+](=O)[O-] 120.7, H-H in [H][H] 104.1
  formed: C-H in C#N 126.3, C-H in CC1C=CCCC1[N+](=O)[O-] 102.6

CCC1CCCCC1[N+](=O)[O-] + N → CCN + O=[N+]([O-])C1CCCCC1: ΔH 11.2 kcal/mol
  broken: C-C in CCC1CCCCC1[N+](=O)[O-] 88.8, N-H in N 107.2
  formed: C-N in CCN 85.1, C-H in O=[N+]([O-])C1CCCCC1 99.7